## Computed electron affinities of radicals (isolated molecules, 298.15 K, ±0.5 kcal/mol)

| radical | anion | electron affinity (kcal/mol) |
| --- | --- | --- |
| CC#CC([O])CC(=O)CCF | CC#CC([O-])CC(=O)CCF | 65.2 |
| CC#CC(O)[CH]C(=O)CCF | CC#CC(O)[CH-]C(=O)CCF | 59.8 |
| CC#CC(O)CC(=O)[CH]CF | CC#CC(O)CC(=O)[CH-]CF | 63.3 |
| CCOS([O])(=O)=O | CCOS(=O)(=O)[O-] | 108.9 |
| CC(C)(C)C1=NN=N[N]1 | CC(C)(C)c1nnn[n-]1 | 90.5 |
| N[C](C(=O)O)c1ccccc1 | N[C-](C(=O)O)c1ccccc1 | 38.0 |
| NC(C([O])=O)c1ccccc1 | NC(C(=O)[O-])c1ccccc1 | 86.1 |
| [NH]Nc1nc(C=O)ns1 | [NH-]Nc1nc(C=O)ns1 | 40.3 |
| N[N]c1nc(C=O)ns1 | N[N-]c1nc(C=O)ns1 | 54.4 |
| [CH2]C(=O)ON1CCOC(CC)C1 | [CH2-]C(=O)ON1CCOC(CC)C1 | 43.6 |